# Electron affinities of radicals, calculated (isolated molecules, 298.15 K, from a machine-learned potential, ±2 kJ/mol)

| radical | anion | electron affinity (kJ/mol) |
| --- | --- | --- |
| [O]C(B(O)O)c1nnn[nH]1 | [O-]C(B(O)O)c1nnn[nH]1 | 268.6 |
| [O]B(O)C(O)Cc1cn[nH]n1 | [O-]B(O)C(O)Cc1cn[nH]n1 | 347.0 |
| OB(O)C(O)CC1=N[N]N=C1 | OB(O)C(O)Cc1cn[n-]n1 | 358.8 |
| [O]B(O)C(O)c1nnn[nH]1 | [O-]B(O)C(O)c1nnn[nH]1 | 386.6 |
| [O]B(O)C#Cc1nc(C(F)F)ns1 | [O-]B(O)C#Cc1nc(C(F)F)ns1 | 388.3 |
| OB(O)C(O)C1=NN=N[N]1 | OB(O)C(O)c1nnn[n-]1 | 414.8 |